# Conformers (calculated, gas phase, atoms numbered as in the SMILES, hydrogens last, from a machine-learned potential, ±0.4 kJ/mol)

## N#CCC(=O)CCc1ccccc1

conformer,shape,ΔE (kJ/mol)
1,C2-C3-C4-O5 -138°; C3-C4-C6-C7 100°; C4-C6-C7-C8 -59°; C6-C7-C8-C9 104°,0.00
2,C2-C3-C4-O5 155°; C3-C4-C6-C7 -175°; C4-C6-C7-C8 180°; C6-C7-C8-C9 80°,3.59

## C[C@]1([C@@H](O)OC(F)(F)F)C[C@@H](NC(=O)c2cnccc2N)C1

conformer,shape,ΔE (kJ/mol)
1,C1-C2-C3-O4 166°; C2-C3-O4-H27 31°; C2-C3-O5-C6 145°; C3-O5-C6-F7 -66°; C10-C11-N12-C13 51°; hydrogen bond O4-H···O14 1.84 Å; hydrogen bond N21-H···O14 1.96 Å,0.00
2,C1-C2-C3-O4 178°; C2-C3-O4-H27 -174°; C2-C3-O5-C6 149°; C3-O5-C6-F7 52°; C10-C11-N12-C13 -150°; hydrogen bond N21-H···O14 1.93 Å,10.99
3,C1-C2-C3-O4 62°; C2-C3-O4-H27 -174°; C2-C3-O5-C6 150°; C3-O5-C6-F7 53°; C10-C11-N12-C13 -134°; hydrogen bond N21-H···O14 1.93 Å,12.36
4,C1-C2-C3-O4 60°; C2-C3-O4-H27 52°; C2-C3-O5-C6 145°; C3-O5-C6-F7 56°; C10-C11-N12-C13 -103°; hydrogen bond N21-H···O14 1.92 Å,16.75
5,C1-C2-C3-O4 -60°; C2-C3-O4-H27 54°; C2-C3-O5-C6 144°; C3-O5-C6-F7 55°; C10-C11-N12-C13 -97°; hydrogen bond N21-H···O14 1.93 Å,17.25

## C[Si](C)(C)[C@@H]1CCSc2nnsc2[C@@H](Cl)C1

conformer,shape,ΔE (kJ/mol)
1,C1-Si2-C5-C6 -180°,0.00
2,C1-Si2-C5-C6 -57°,8.69
3,C1-Si2-C5-C6 80°,12.82
4,C1-Si2-C5-C6 177°,15.45

## C(=C/[C@@H]1CCS[C@@H]2C[C@@H]3OCNC[C@@H]3[C@H]12)/[C@@H]1CCCCCOC1

conformer,shape,ΔE (kJ/mol)
1,C1-C2-C3-C4 -137°; C2-C1-C16-C17 -106°; C2 on C3 equatorial; C8 on C7 equatorial; C14 on C15 axial; C8 on C9 axial; C15 on C14 equatorial,0.00
2,C1-C2-C3-C4 -117°; C2-C1-C16-C17 -117°; C2 on C3 equatorial; C8 on C7 equatorial; C14 on C15 axial; C8 on C9 axial; C15 on C14 equatorial,1.66
3,C1-C2-C3-C4 14°; C2-C1-C16-C17 -103°; C2 on C3 equatorial; C8 on C7 equatorial; C14 on C15 axial; C8 on C9 axial; C15 on C14 equatorial,4.54
4,C1-C2-C3-C4 -154°; C2-C1-C16-C17 24°; C2 on C3 equatorial; C8 on C7 equatorial; C14 on C15 axial; C8 on C9 axial; C15 on C14 equatorial,9.87
5,C1-C2-C3-C4 -136°; C2-C1-C16-C17 -147°; C2 on C3 equatorial; C8 on C7 equatorial; C14 on C15 axial; C8 on C9 axial; C15 on C14 equatorial,21.33

## C(=C/[C@@H]1CCS[C@H]2C[C@@H]3OCNC[C@@H]3[C@@H]12)/[C@@H]1CCCCCOC1

conformer,shape,ΔE (kJ/mol)
1,C1-C2-C3-C4 -146°; C2-C1-C16-C17 -138°; C2 on C3 axial; C8 on C7 equatorial; C14 on C15 axial; C8 on C9 equatorial; C15 on C14 axial,0.00
2,C1-C2-C3-C4 159°; C2-C1-C16-C17 -171°; C2 on C3 axial; C8 on C7 equatorial; C14 on C15 axial; C8 on C9 equatorial; C15 on C14 axial; hydrogen bond N12-H···O22 2.13 Å,0.82
3,C1-C2-C3-C4 -111°; C2-C1-C16-C17 57°,6.78
4,C1-C2-C3-C4 -116°; C2-C1-C16-C17 15°; C2 on C3 axial; C8 on C7 equatorial; C14 on C15 axial; C8 on C9 equatorial; C15 on C14 axial,21.44

## C(=C/[C@@H]1CCS[C@H]2C[C@H]3OCNC[C@@H]3[C@@H]12)/[C@@H]1CCCCCOC1

conformer,shape,ΔE (kJ/mol)
1,C1-C2-C3-C4 -105°; C2-C1-C16-C17 -88°,0.00
2,C1-C2-C3-C4 -155°; C2-C1-C16-C17 20°; C2 on C3 axial; C8 on C7 equatorial; C14 on C15 axial; C8 on C9 equatorial; C15 on C14 equatorial,11.33
3,C1-C2-C3-C4 -116°; C2-C1-C16-C17 -76°; C2 on C3 axial; C8 on C7 equatorial; C14 on C15 axial; C8 on C9 equatorial; C15 on C14 equatorial,16.89
4,C1-C2-C3-C4 -128°; C2-C1-C16-C17 -148°,24.38
5,C1-C2-C3-C4 -95°; C2-C1-C16-C17 -90°,33.16